**Heats of reaction, computed (gas phase, 298.15 K, from a machine-learned potential, ±0.6 kcal/mol)**

reaction	type	ΔH (kcal/mol)
C=C(C)C(O)C(O)C=O ⇌ C=C(C)C(O)=CC=O + O	loss of water	-7.9
C=C(C)C(O)C(O)C=O + CO ⇌ C=C(C)C(O)C(O)C(O)OC	addition of methanol to the carbonyl group	-15.3